# Calculated tautomeric equilibria (gas phase, 298.15 K, machine-learned potential, ±0.02 eV)

| tautomer A | tautomer B | ΔH (A to B) (eV) | ΔG (A to B) (eV) |
| --- | --- | --- | --- |
| O=C(O)CC#CCS | OC(O)=CC#CCS | 0.675 | 0.687 |
| COC(=O)c1nc(N)cc(C#N)n1 | COC(=O)c1nc(C#N)cc(=N)[nH]1 | 0.386 | 0.400 |
| COC(=O)c1nc(N)cc(C#N)n1 | COC(=O)c1nc(=N)cc(C#N)[nH]1 | 0.592 | 0.594 |